Enthalpies of isomers, calculated (gas phase, 298.15 K):

**C10H13NO2 (±1 kJ/mol)**

isomer,enthalpy above the lowest of these (kJ/mol)
C#CC[C@H]1CC[C@H](NC(C)=O)C1=O,0
C#CC[C@H]1CC[C@@H](NC(C)=O)C1=O,2

**C14H22N4O (±1.2 kJ/mol)**

isomer,enthalpy above the lowest of these (kJ/mol)
O=C(N[C@H]1CCCC[C@@H]2CCNC[C@@H]21)c1cc[nH]n1,0
O=C(N[C@H]1CCCC[C@H]2CCNC[C@@H]21)c1cc[nH]n1,1
O=C(N[C@H]1CCCC[C@@H]2CCNC[C@H]21)c1cc[nH]n1,2
O=C(N[C@H]1CCCC[C@H]2CCNC[C@H]21)c1cc[nH]n1,7

**C11H11NO3 (±3 kJ/mol)**

isomer,enthalpy above the lowest of these (kJ/mol)
NC(=O)c1cccc(/C=C\CC(=O)O)c1,0
Cc1ccc(C[C@](O)(C#N)C(=O)O)cc1,63
COC(=O)c1ccc2cc(CN)oc2c1,83
N#C[C@H](COc1ccccc1)CC(=O)O,88
COc1ccc2cc(NC(C)=O)oc2c1,103
COC(=O)c1c(CN)ccc2ccoc12,110
CC(=O)O[C@H](C=O)/C=C/c1ccncc1,155
O=C1[C@@H]([N+](=O)[O-])CC[C@H]1c1ccccc1,342

**C12H17N3O3 (±1.2 kJ/mol)**

isomer,enthalpy above the lowest of these (kJ/mol)
CO/C(CN(C)C)=N/Cc1ccc([N+](=O)[O-])cc1,0
CO/C(CN(C)C)=N\Cc1ccc([N+](=O)[O-])cc1,13

**C9H12FN3O3S (±1.1 kJ/mol)**

isomer,enthalpy above the lowest of these (kJ/mol)
CC(=O)CN(C#N)S(=O)(=O)[C@H]1CN[C@H]2C[C@@]12F,0
CC(=O)CN(C#N)S(=O)(=O)[C@H]1CN[C@@H]2C[C@@]21F,7

**C10H12N2O4S (±3 kJ/mol)**

isomer,enthalpy above the lowest of these (kJ/mol)
CS(=O)(=O)CC(=O)Nc1cccc(C(N)=O)c1,0
C/N=C(/CS(C)(=O)=O)c1ccc([N+](=O)[O-])cc1,417
O=[N+]([O-])c1cccc(S(=O)(=O)NCC2CC2)c1,462

**C9H10F3O2P (±3 kJ/mol)**

isomer,enthalpy above the lowest of these (kJ/mol)
CP(C)(=O)c1cccc(OC(F)(F)F)c1,0
COc1ccc(C[P@H]OC(F)(F)F)cc1,147
COc1ccc([P@H]COC(F)(F)F)cc1,218

**C7H10FNO3 (±0.9 kJ/mol)**

isomer,enthalpy above the lowest of these (kJ/mol)
CC(=O)N[C@H]1COC(=O)[C@@H]1CF,0
CC(=O)N[C@H]1COC(=O)[C@H]1CF,2